Conformers, computed (isolated molecules, atoms numbered as in the SMILES, hydrogens last, machine-learned potential, ±0.4 kJ/mol)

CC(=O)O/C=C\Cc1ccccc1:

| conformer | shape | energy above the lowest (kJ/mol) |
| --- | --- | --- |
| 1 | C1-C2-O4-C5 180°; C2-O4-C5-C6 -177°; C5-C6-C7-C8 -114°; C6-C7-C8-C9 -120° | 0.0 |
| 2 | C1-C2-O4-C5 -180°; C2-O4-C5-C6 179°; C5-C6-C7-C8 111°; C6-C7-C8-C9 -62° | 0.0 |
| 3 | C1-C2-O4-C5 -179°; C2-O4-C5-C6 -179°; C5-C6-C7-C8 114°; C6-C7-C8-C9 -58° | 0.1 |
| 4 | C1-C2-O4-C5 179°; C2-O4-C5-C6 -179°; C5-C6-C7-C8 111°; C6-C7-C8-C9 113° | 0.2 |

O=C(CCCO)/N=C/C(F)(F)F:

| conformer | shape | energy above the lowest (kJ/mol) |
| --- | --- | --- |
| 1 | O1-C2-C3-C4 41°; C2-C3-C4-C5 72°; C3-C4-C5-O6 -53°; C4-C5-O6-H19 -59°; O1-C2-N7-C8 -78° | 0.0 |
| 2 | O1-C2-C3-C4 133°; C2-C3-C4-C5 -69°; C3-C4-C5-O6 63°; C4-C5-O6-H19 -168°; O1-C2-N7-C8 -61° | 4.5 |
| 3 | O1-C2-C3-C4 -50°; C2-C3-C4-C5 -81°; C3-C4-C5-O6 55°; C4-C5-O6-H19 -178°; O1-C2-N7-C8 64° | 5.9 |
| 4 | O1-C2-C3-C4 -13°; C2-C3-C4-C5 -66°; C3-C4-C5-O6 -55°; C4-C5-O6-H19 -178°; O1-C2-N7-C8 60° | 7.5 |
| 5 | O1-C2-C3-C4 -135°; C2-C3-C4-C5 66°; C3-C4-C5-O6 -66°; C4-C5-O6-H19 -81°; O1-C2-N7-C8 52° | 9.6 |

O=C(CCCO)/N=C\C(F)(F)F:

| conformer | shape | energy above the lowest (kJ/mol) |
| --- | --- | --- |
| 1 | O1-C2-C3-C4 -12°; C2-C3-C4-C5 -71°; C3-C4-C5-O6 -61°; C4-C5-O6-H19 172°; O1-C2-N7-C8 80° | 0.0 |
| 2 | O1-C2-C3-C4 -80°; C2-C3-C4-C5 50°; C3-C4-C5-O6 50°; C4-C5-O6-H19 -81°; O1-C2-N7-C8 -83°; hydrogen bond O6-H···O1 2.18 Å | 0.9 |
| 3 | O1-C2-C3-C4 -3°; C2-C3-C4-C5 -72°; C3-C4-C5-O6 -61°; C4-C5-O6-H19 173°; O1-C2-N7-C8 -83° | 1.8 |
| 4 | O1-C2-C3-C4 -57°; C2-C3-C4-C5 72°; C3-C4-C5-O6 -80°; C4-C5-O6-H19 60°; O1-C2-N7-C8 -83°; hydrogen bond O6-H···O1 1.91 Å | 5.1 |

NCNc1c([C@H](O)C=O)cc(CN)c2c1[C@H](Cl)CS2:

| conformer | shape | energy above the lowest (kJ/mol) |
| --- | --- | --- |
| 1 | H20-N1-C2-N3 -178°; N1-C2-N3-C4 -74°; C2-N3-C4-C5 178°; C4-C5-C6-O7 61°; C5-C6-O7-H26 -147°; hydrogen bond N3-H···O7 2.03 Å; hydrogen bond O7-H···O9 2.08 Å | 0.0 |
| 2 | H20-N1-C2-N3 -53°; N1-C2-N3-C4 -21°; C2-N3-C4-C5 -74°; C4-C5-C6-O7 84°; C5-C6-O7-H26 -145°; hydrogen bond O7-H···O9 2.06 Å | 5.6 |
| 3 | H20-N1-C2-N3 -172°; N1-C2-N3-C4 90°; C2-N3-C4-C5 -88°; C4-C5-C6-O7 -127°; C5-C6-O7-H26 -124°; hydrogen bond O7-H···O9 1.99 Å | 9.8 |
| 4 | H20-N1-C2-N3 157°; N1-C2-N3-C4 60°; C2-N3-C4-C5 89°; C4-C5-C6-O7 34°; C5-C6-O7-H26 -31° | 13.6 |
| 5 | H20-N1-C2-N3 -69°; N1-C2-N3-C4 -55°; C2-N3-C4-C5 154°; C4-C5-C6-O7 -161°; C5-C6-O7-H26 -122°; hydrogen bond O7-H···O9 2.00 Å | 16.2 |

NCNc1c([C@H](O)C=O)cc(CN)c2c1[C@@H](Cl)CS2:

| conformer | shape | energy above the lowest (kJ/mol) |
| --- | --- | --- |
| 1 | H20-N1-C2-N3 -72°; N1-C2-N3-C4 175°; C2-N3-C4-C5 -84°; C4-C5-C6-O7 91°; C5-C6-O7-H26 -142°; hydrogen bond O7-H···O9 2.03 Å | 0.0 |
| 2 | H20-N1-C2-N3 69°; N1-C2-N3-C4 -26°; C2-N3-C4-C5 -73°; C4-C5-C6-O7 82°; C5-C6-O7-H26 -146°; hydrogen bond O7-H···O9 2.08 Å | 2.7 |
| 3 | H20-N1-C2-N3 49°; N1-C2-N3-C4 -166°; C2-N3-C4-C5 -106°; C4-C5-C6-O7 54°; C5-C6-O7-H26 -137°; hydrogen bond O7-H···O9 2.08 Å | 12.5 |
| 4 | H20-N1-C2-N3 -167°; N1-C2-N3-C4 -177°; C2-N3-C4-C5 81°; C4-C5-C6-O7 -166°; C5-C6-O7-H26 -121°; hydrogen bond O7-H···O9 2.00 Å | 17.6 |
| 5 | H20-N1-C2-N3 -60°; N1-C2-N3-C4 82°; C2-N3-C4-C5 -102°; C4-C5-C6-O7 99°; C5-C6-O7-H26 -144°; hydrogen bond O7-H···O9 2.04 Å | 17.7 |

C=C[C@H](OC(=O)Cc1ccccc1)c1cccs1:

| conformer | shape | energy above the lowest (kJ/mol) |
| --- | --- | --- |
| 1 | C1-C2-C3-O4 2°; C2-C3-O4-C5 163°; C3-O4-C5-O6 -16°; O4-C5-C7-C8 -71°; C5-C7-C8-C9 116° | 0.0 |
| 2 | C1-C2-C3-O4 3°; C2-C3-O4-C5 156°; C3-O4-C5-O6 -13°; O4-C5-C7-C8 -85°; C5-C7-C8-C9 -99° | 0.2 |
| 3 | C1-C2-C3-O4 -3°; C2-C3-O4-C5 148°; C3-O4-C5-O6 -1°; O4-C5-C7-C8 56°; C5-C7-C8-C9 -94° | 1.6 |
| 4 | C1-C2-C3-O4 2°; C2-C3-O4-C5 154°; C3-O4-C5-O6 -3°; O4-C5-C7-C8 174°; C5-C7-C8-C9 80° | 5.6 |
| 5 | C1-C2-C3-O4 2°; C2-C3-O4-C5 152°; C3-O4-C5-O6 -2°; O4-C5-C7-C8 -153°; C5-C7-C8-C9 -73° | 5.8 |